Distorted molecules, computed positions (Å) and forces (eV/Å, ±0.009). Atoms in the order of the SMILES, hydrogens last

## Clc1ccc(/C=C/C=C\C=C\[C@H]2CO2)cc1

Energy above the relaxed shape: 0.447 eV

atom x y z Fx Fy Fz
Cl1 6.023 -3.297 0.054 0.152 0.072 0.034
C2 4.351 -2.924 0.258 0.613 0.523 -0.372
C3 3.917 -1.613 0.240 1.159 0.707 -0.003
C4 2.586 -1.321 0.374 -0.176 1.374 -0.020
C5 1.647 -2.302 0.521 -1.445 -3.184 0.295
C6 0.188 -2.105 0.655 1.063 2.690 -0.763
C7 -0.417 -0.899 0.407 -1.169 -2.226 0.846
C8 -1.861 -0.759 0.592 1.079 2.065 -0.680
C9 -2.543 0.416 0.390 0.229 -2.030 0.181
C10 -2.006 1.646 -0.077 1.845 -0.333 -0.111
C11 -2.732 2.715 -0.313 -2.766 1.528 0.163
C12 -2.233 4.007 -0.815 0.998 -0.699 0.256
C13 -3.038 4.938 -1.577 -1.810 -0.436 -0.789
O14 -2.744 5.212 -0.233 -0.040 0.049 0.672
C15 2.081 -3.675 0.537 1.779 2.326 -0.425
C16 3.454 -3.939 0.370 -1.272 -2.668 0.445
H17 4.650 -0.809 0.142 -0.263 -0.287 0.008
H18 2.269 -0.280 0.378 0.147 -0.194 -0.009
H19 -0.398 -2.935 0.932 -0.571 -0.875 0.334
H20 0.134 -0.065 0.078 0.645 0.787 -0.275
H21 -2.382 -1.621 0.905 -0.602 -0.800 0.318
H22 -3.606 0.349 0.515 -0.445 0.255 0.146
H23 -0.929 1.724 -0.265 -0.339 -0.147 0.086
H24 -3.836 2.674 -0.087 1.128 0.096 -0.321
H25 -1.154 4.014 -0.947 -0.034 0.161 -0.121
H26 -4.107 4.646 -1.777 1.164 0.419 0.164
H27 -2.586 5.592 -2.301 0.129 0.123 -0.189
H28 1.410 -4.479 0.633 -0.819 -0.701 0.126
H29 3.806 -5.012 0.359 -0.382 1.405 0.004

## C=C(C)[C@H]1N[C@H]1C1CC1

Energy above the relaxed shape: 3.541 eV

atom x y z Fx Fy Fz
C1 -0.263 -0.457 2.519 -2.064 -1.241 -0.713
C2 0.700 -0.351 1.567 -1.484 -0.179 -0.510
C3 1.880 0.620 1.623 -1.179 -5.599 3.031
C4 0.625 -1.192 0.302 -0.419 -2.560 -1.096
N5 -0.708 -1.973 0.034 1.745 2.787 -1.239
C6 -0.113 -0.736 -1.003 1.649 -3.895 4.369
C7 -0.850 0.482 -0.850 0.374 0.545 -8.326
C8 -1.723 0.768 -2.104 6.300 -3.010 -2.970
C9 -0.494 1.664 -1.869 1.021 -6.526 -1.462
H10 -1.217 -1.222 2.353 2.848 2.063 0.383
H11 -0.339 0.209 3.406 0.383 -0.615 -0.730
H12 1.804 0.962 2.617 0.581 1.264 0.871
H13 2.699 -0.084 1.521 0.749 0.413 0.100
H14 1.864 1.238 0.865 -0.048 3.522 -3.465
H15 1.533 -1.910 0.166 -1.389 1.621 0.108
H16 -0.508 -2.847 -0.469 0.341 0.448 0.241
H17 0.339 -1.190 -1.898 -0.666 0.932 0.211
H18 -1.316 0.716 -0.037 -2.041 1.184 5.016
H19 -1.516 0.013 -3.121 -0.453 1.926 3.225
H20 -2.598 1.170 -2.285 -4.403 1.968 0.366
H21 0.421 1.436 -2.502 -1.324 0.541 0.925
H22 -0.543 2.542 -1.437 -0.518 4.406 1.666

## C#CC[C@H]1C(=O)N[C@H]1[SiH3]

Energy above the relaxed shape: 0.971 eV

atom x y z Fx Fy Fz
C1 -0.849 -1.320 -2.665 0.023 -0.031 -0.047
C2 -1.171 -0.783 -1.636 -0.012 0.024 0.065
C3 -1.502 -0.119 -0.378 -0.003 0.007 -0.025
C4 -0.516 0.992 -0.047 -0.062 -0.048 -0.005
C5 -0.636 1.512 1.395 0.029 0.007 0.039
O6 -1.512 2.008 2.054 0.004 -0.007 -0.025
N7 0.652 1.151 1.673 -0.043 0.005 -0.039
C8 0.956 0.620 0.327 0.173 0.041 0.150
Si9 1.577 -1.163 0.317 2.076 -0.057 1.797
H10 -0.582 -1.801 -3.573 0.003 0.003 -0.004
H11 -1.517 -0.855 0.427 -0.008 -0.012 0.016
H12 -2.503 0.310 -0.431 -0.007 0.003 0.001
H13 -0.569 1.786 -0.788 0.011 -0.003 -0.011
H14 1.209 1.250 2.505 0.023 -0.018 -0.006
H15 1.668 1.255 -0.207 0.001 -0.026 0.002
H16 3.028 -1.230 1.575 -2.409 0.124 -2.078
H17 0.526 -2.098 0.758 0.107 0.001 0.079
H18 2.078 -1.529 -1.018 0.091 -0.012 0.094

## C=C(/C=C/C(=O)OC)c1cccs1

Energy above the relaxed shape: 0.370 eV

atom x y z Fx Fy Fz
C1 2.663 0.610 -1.325 0.501 0.002 -1.742
C2 1.451 0.203 -0.908 0.165 -0.215 0.824
C3 1.141 0.286 0.528 -0.518 -0.021 -1.202
C4 -0.070 0.129 1.071 1.875 0.692 1.588
C5 -0.189 0.349 2.542 -1.333 -1.236 -0.857
O6 0.672 0.584 3.327 1.137 0.614 0.541
O7 -1.464 0.109 2.913 -0.143 0.475 0.349
C8 -1.708 0.296 4.327 -0.130 -0.335 -0.769
C9 0.450 -0.298 -1.835 -0.812 -0.340 -1.424
C10 0.082 0.275 -3.049 -0.499 -1.744 0.542
C11 -0.848 -0.520 -3.791 0.337 -0.811 1.716
C12 -1.179 -1.701 -3.096 0.413 2.591 -2.123
S13 -0.380 -1.834 -1.663 1.065 0.428 1.619
H14 2.955 0.550 -2.428 -0.447 0.106 1.771
H15 3.381 1.024 -0.624 -0.097 -0.078 -0.147
H16 1.949 0.559 1.151 0.703 0.274 0.694
H17 -0.908 -0.156 0.543 -1.601 -0.396 -0.952
H18 -1.159 -0.448 4.879 0.250 -0.130 0.267
H19 -2.767 0.117 4.425 -0.182 0.138 0.164
H20 -1.423 1.291 4.643 0.004 0.093 0.008
H21 0.489 1.179 -3.404 0.340 0.946 -0.218
H22 -1.252 -0.223 -4.730 -0.262 -0.015 -0.428
H23 -1.873 -2.403 -3.440 -0.766 -1.039 -0.222

## CP(C)C(O)(O)CC(F)(F)F

Energy above the relaxed shape: 0.398 eV

atom x y z Fx Fy Fz
C1 2.019 0.180 1.123 0.893 1.481 0.396
P2 1.657 -0.206 -0.605 -0.651 0.204 -0.222
C3 1.410 1.493 -1.273 2.026 1.256 1.412
C4 -0.163 -0.783 -0.415 1.635 0.117 -1.480
O5 -0.119 -2.063 0.171 -1.277 1.222 0.931
O6 -0.551 -0.859 -1.794 1.354 0.394 0.958
C7 -1.018 0.151 0.384 -1.708 -1.078 1.114
C8 -2.448 -0.369 0.682 1.712 -0.312 -1.600
F9 -2.990 -0.853 -0.479 -0.391 0.430 0.418
F10 -2.445 -1.379 1.520 -0.300 -0.185 0.679
F11 -3.210 0.603 1.145 -0.448 0.048 0.106
H12 1.432 0.986 1.583 -0.051 -0.063 -0.349
H13 3.077 0.487 1.253 -0.483 -0.249 -0.267
H14 1.876 -0.676 1.721 -0.132 -1.194 0.659
H15 0.958 1.448 -2.224 -0.556 -0.023 -1.104
H16 2.448 2.007 -1.389 -1.663 -0.971 0.136
H17 0.834 2.153 -0.587 0.223 -0.481 -0.443
H18 0.430 -2.575 -0.387 0.882 -0.862 -0.853
H19 -1.448 -1.114 -1.771 -1.700 -0.484 -0.291
H20 -1.162 1.109 -0.057 0.237 0.602 -0.649
H21 -0.606 0.287 1.366 0.397 0.143 0.449

## CC(C)CSCC1CCC1

Energy above the relaxed shape: 10.051 eV

atom x y z Fx Fy Fz
C1 -1.339 1.142 2.914 -6.973 -4.059 -1.900
C2 -1.601 0.676 1.391 0.008 3.263 -0.726
C3 -3.137 1.026 0.901 12.716 -12.910 -8.244
C4 -0.693 1.554 0.498 -7.598 -0.203 -3.712
S5 0.865 1.645 0.681 8.619 -1.840 1.457
C6 1.520 -0.354 0.566 -0.876 3.654 -3.212
C7 1.232 -0.724 -0.884 -7.860 2.780 1.868
C8 1.497 -1.995 -1.344 5.336 -8.812 -1.389
C9 1.832 -1.450 -2.869 -0.324 -3.874 0.226
C10 1.829 -0.234 -2.108 4.357 9.709 -1.158
H11 -0.421 0.836 3.096 4.631 0.103 1.438
H12 -1.853 2.065 3.163 0.934 0.201 0.005
H13 -1.959 0.259 3.461 1.022 2.112 -0.644
H14 -1.323 -0.392 1.167 -0.767 0.906 0.642
H15 -3.438 0.388 1.476 -5.219 -6.650 6.161
H16 -3.500 1.799 0.935 -5.964 14.568 0.366
H17 -3.103 0.379 -0.205 -0.665 2.492 2.779
H18 -0.994 1.500 -0.671 0.290 -0.666 2.201
H19 -1.046 2.574 0.634 -0.037 0.436 0.393
H20 2.589 -0.193 0.392 0.201 -0.315 1.935
H21 0.943 -0.886 1.309 0.825 -0.309 0.239
H22 -0.006 -0.564 -1.144 2.576 -0.184 0.979
H23 1.033 -3.071 -1.316 0.123 2.378 0.714
H24 2.721 -2.205 -0.674 -2.905 0.113 -2.280
H25 2.767 -1.864 -3.323 -0.842 0.636 0.470
H26 0.974 -1.618 -3.591 0.870 0.350 1.039
H27 2.980 0.366 -1.904 -2.644 -2.268 -0.379
H28 1.389 0.730 -2.585 0.164 -1.608 0.734